Bond dissociation enthalpy by substituent (computed, gas phase, 298.15 K, from a machine-learned potential, ±3 kJ/mol)

substituent	molecule	product	bond dissociation enthalpy (kJ/mol)
isopropyl	CC(C)c1ccc(C(C)C)[nH]1	CC(C)C1=CC=C(C(C)C)[N]1 + [H]	370
carboxy	CC(C)c1ccc(C(=O)O)[nH]1	CC(C)C1=CC=C(C(=O)O)[N]1 + [H]	398
chloro	CC(C)c1ccc(Cl)[nH]1	CC(C)C1=CC=C(Cl)[N]1 + [H]	361
phenyl	CC(C)c1ccc(-c2ccccc2)[nH]1	CC(C)C1=CC=C(c2ccccc2)[N]1 + [H]	357
mercapto	CC(C)c1ccc(S)[nH]1	CC(C)C1=CC=C(S)[N]1 + [H]	355
cyclopropyl	CC(C)c1ccc(C2CC2)[nH]1	CC(C)C1=CC=C(C2CC2)[N]1 + [H]	356
ethynyl	C#Cc1ccc(C(C)C)[nH]1	C#CC1=CC=C(C(C)C)[N]1 + [H]	375
acetoxy	CC(=O)Oc1ccc(C(C)C)[nH]1	CC(=O)OC1=CC=C(C(C)C)[N]1 + [H]	358
benzyl	CC(C)c1ccc(Cc2ccccc2)[nH]1	CC(C)C1=CC=C(Cc2ccccc2)[N]1 + [H]	373
carbamoyl	CC(C)c1ccc(C(N)=O)[nH]1	CC(C)C1=CC=C(C(N)=O)[N]1 + [H]	385
tert-butyl	CC(C)c1ccc(C(C)(C)C)[nH]1	CC(C)C1=CC=C(C(C)(C)C)[N]1 + [H]	369
methoxycarbonyl	COC(=O)c1ccc(C(C)C)[nH]1	COC(=O)C1=CC=C(C(C)C)[N]1 + [H]	407
vinyl	C=Cc1ccc(C(C)C)[nH]1	C=CC1=CC=C(C(C)C)[N]1 + [H]	360
dimethylamino	CC(C)c1ccc(N(C)C)[nH]1	CC(C)C1=CC=C(N(C)C)[N]1 + [H]	311
aminomethyl	CC(C)c1ccc(CN)[nH]1	CC(C)C1=CC=C(CN)[N]1 + [H]	378
acetyl	CC(=O)c1ccc(C(C)C)[nH]1	CC(=O)C1=CC=C(C(C)C)[N]1 + [H]	399
H	CC(C)c1ccc[nH]1	CC(C)C1=CC=C[N]1 + [H]	382
trifluoromethyl	CC(C)c1ccc(C(F)(F)F)[nH]1	CC(C)C1=CC=C(C(F)(F)F)[N]1 + [H]	390
formyl	CC(C)c1ccc(C=O)[nH]1	CC(C)C1=CC=C(C=O)[N]1 + [H]	401
hydroxy	CC(C)c1ccc(O)[nH]1	CC(C)C1=CC=C(O)[N]1 + [H]	324

substituent	molecule	product	bond dissociation enthalpy (kJ/mol)
methoxy	COCC(=O)Nc1cccc(C(C)(C)C)c1	COCC(=O)Nc1c[c]cc(C(C)(C)C)c1 + [H]	470
methylthio	CSCC(=O)Nc1cccc(C(C)(C)C)c1	CSCC(=O)Nc1c[c]cc(C(C)(C)C)c1 + [H]	470
bromo	CC(C)(C)c1cccc(NC(=O)CBr)c1	CC(C)(C)c1c[c]cc(NC(=O)CBr)c1 + [H]	471
ethynyl	C#CCC(=O)Nc1cccc(C(C)(C)C)c1	C#CCC(=O)Nc1c[c]cc(C(C)(C)C)c1 + [H]	471
cyano	CC(C)(C)c1cccc(NC(=O)CC#N)c1	CC(C)(C)c1c[c]cc(NC(=O)CC#N)c1 + [H]	472
fluoro	CC(C)(C)c1cccc(NC(=O)CF)c1	CC(C)(C)c1c[c]cc(NC(=O)CF)c1 + [H]	471
nitro	CC(C)(C)c1cccc(NC(=O)C[N+](=O)[O-])c1	CC(C)(C)c1c[c]cc(NC(=O)C[N+](=O)[O-])c1 + [H]	472
ethyl	CCCC(=O)Nc1cccc(C(C)(C)C)c1	CCCC(=O)Nc1c[c]cc(C(C)(C)C)c1 + [H]	471
amino	CC(C)(C)c1cccc(NC(=O)CN)c1	CC(C)(C)c1c[c]cc(NC(=O)CN)c1 + [H]	470
cyclopropyl	CC(C)(C)c1cccc(NC(=O)CC2CC2)c1	CC(C)(C)c1c[c]cc(NC(=O)CC2CC2)c1 + [H]	470
methyl	CCC(=O)Nc1cccc(C(C)(C)C)c1	CCC(=O)Nc1c[c]cc(C(C)(C)C)c1 + [H]	471
methylsulfonyl	CC(C)(C)c1cccc(NC(=O)CS(C)(=O)=O)c1	CC(C)(C)c1c[c]cc(NC(=O)CS(C)(=O)=O)c1 + [H]	471
trifluoromethyl	CC(C)(C)c1cccc(NC(=O)CC(F)(F)F)c1	CC(C)(C)c1c[c]cc(NC(=O)CC(F)(F)F)c1 + [H]	471
aminomethyl	CC(C)(C)c1cccc(NC(=O)CCN)c1	CC(C)(C)c1c[c]cc(NC(=O)CCN)c1 + [H]	468
formyl	CC(C)(C)c1cccc(NC(=O)CC=O)c1	CC(C)(C)c1c[c]cc(NC(=O)CC=O)c1 + [H]	471
hydroxymethyl	CC(C)(C)c1cccc(NC(=O)CCO)c1	CC(C)(C)c1c[c]cc(NC(=O)CCO)c1 + [H]	471
mercapto	CC(C)(C)c1cccc(NC(=O)CS)c1	CC(C)(C)c1c[c]cc(NC(=O)CS)c1 + [H]	471
acetyl	CC(=O)CC(=O)Nc1cccc(C(C)(C)C)c1	CC(=O)CC(=O)Nc1c[c]cc(C(C)(C)C)c1 + [H]	470
acetoxy	CC(=O)OCC(=O)Nc1cccc(C(C)(C)C)c1	CC(=O)OCC(=O)Nc1c[c]cc(C(C)(C)C)c1 + [H]	471
chloro	CC(C)(C)c1cccc(NC(=O)CCl)c1	CC(C)(C)c1c[c]cc(NC(=O)CCl)c1 + [H]	471

substituent	molecule	product	bond dissociation enthalpy (kJ/mol)
tert-butyl	C=Cc1cccc(C(=O)OCC(C)(C)C)c1	C=Cc1cc[c]c(C(=O)OCC(C)(C)C)c1 + [H]	477
amino	C=Cc1cccc(C(=O)OCN)c1	C=Cc1cc[c]c(C(=O)OCN)c1 + [H]	477
ethyl	C=Cc1cccc(C(=O)OCCC)c1	C=Cc1cc[c]c(C(=O)OCCC)c1 + [H]	477
methoxy	C=Cc1cccc(C(=O)OCOC)c1	C=Cc1cc[c]c(C(=O)OCOC)c1 + [H]	478
carboxy	C=Cc1cccc(C(=O)OCC(=O)O)c1	C=Cc1cc[c]c(C(=O)OCC(=O)O)c1 + [H]	477
aminomethyl	C=Cc1cccc(C(=O)OCCN)c1	C=Cc1cc[c]c(C(=O)OCCN)c1 + [H]	476
chloro	C=Cc1cccc(C(=O)OCCl)c1	C=Cc1cc[c]c(C(=O)OCCl)c1 + [H]	482
trifluoromethyl	C=Cc1cccc(C(=O)OCC(F)(F)F)c1	C=Cc1cc[c]c(C(=O)OCC(F)(F)F)c1 + [H]	479
bromo	C=Cc1cccc(C(=O)OCBr)c1	C=Cc1cc[c]c(C(=O)OCBr)c1 + [H]	482
acetoxy	C=Cc1cccc(C(=O)OCOC(C)=O)c1	C=Cc1cc[c]c(C(=O)OCOC(C)=O)c1 + [H]	479
hydroxymethyl	C=Cc1cccc(C(=O)OCCO)c1	C=Cc1cc[c]c(C(=O)OCCO)c1 + [H]	477
acetyl	C=Cc1cccc(C(=O)OCC(C)=O)c1	C=Cc1cc[c]c(C(=O)OCC(C)=O)c1 + [H]	478
fluoro	C=Cc1cccc(C(=O)OCF)c1	C=Cc1cc[c]c(C(=O)OCF)c1 + [H]	478
dimethylamino	C=Cc1cccc(C(=O)OCN(C)C)c1	C=Cc1cc[c]c(C(=O)OCN(C)C)c1 + [H]	476
cyclopropyl	C=Cc1cccc(C(=O)OCC2CC2)c1	C=Cc1cc[c]c(C(=O)OCC2CC2)c1 + [H]	477
nitro	C=Cc1cccc(C(=O)OC[N+](=O)[O-])c1	C=Cc1cc[c]c(C(=O)OC[N+](=O)[O-])c1 + [H]	478
formyl	C=Cc1cccc(C(=O)OCC=O)c1	C=Cc1cc[c]c(C(=O)OCC=O)c1 + [H]	477
phenyl	C=Cc1cccc(C(=O)OCc2ccccc2)c1	C=Cc1cc[c]c(C(=O)OCc2ccccc2)c1 + [H]	477
methylsulfonyl	C=Cc1cccc(C(=O)OCS(C)(=O)=O)c1	C=Cc1cc[c]c(C(=O)OCS(C)(=O)=O)c1 + [H]	479
methoxycarbonyl	C=Cc1cccc(C(=O)OCC(=O)OC)c1	C=Cc1cc[c]c(C(=O)OCC(=O)OC)c1 + [H]	478